Computed tautomeric equilibria (gas phase, 298.15 K, ±0.013 eV)

{"tautomer_a": "C=NC(O)C=S", "tautomer_b": "C=NC(=O)CS", "delta_h_a_to_b_ev": -0.687, "delta_g_a_to_b_ev": -0.741, "b_at_equilibrium": ">99"}
{"tautomer_a": "C=NC(O)=CS", "tautomer_b": "C=NC(=O)CS", "delta_h_a_to_b_ev": -0.350, "delta_g_a_to_b_ev": -0.394, "b_at_equilibrium": ">99"}
{"tautomer_a": "C=NC(O)=CS(C)=O", "tautomer_b": "C=NC(=O)CS(C)=O", "delta_h_a_to_b_ev": -0.268, "delta_g_a_to_b_ev": -0.289, "b_at_equilibrium": ">99"}